**Calculated conformers of CCCO[C@]12CO[C@@H]1CC[C@@H](OC(F)(F)F)C2 (gas phase, atoms numbered as in the SMILES, hydrogens last, from a machine-learned potential, ±0.1 kcal/mol)**

conformer: shape | ΔE (kcal/mol)
1: C1-C2-C3-O4 -66°; C2-C3-O4-C5 158°; C3-O4-C5-C6 -83°; C10-C11-O12-C13 -127°; C11-O12-C13-F14 -178°; O4 on C5 axial; C6 on C5 equatorial; O7 on C8 equatorial; O12 on C11 equatorial | 0.00
2: C1-C2-C3-O4 62°; C2-C3-O4-C5 174°; C3-O4-C5-C6 -82°; C10-C11-O12-C13 -128°; C11-O12-C13-F14 63°; O4 on C5 axial; C6 on C5 equatorial; O7 on C8 equatorial; O12 on C11 equatorial | 0.04
3: C1-C2-C3-O4 63°; C2-C3-O4-C5 -177°; C3-O4-C5-C6 -79°; C10-C11-O12-C13 -124°; C11-O12-C13-F14 -178°; O4 on C5 axial; C6 on C5 equatorial; O7 on C8 equatorial; O12 on C11 equatorial | 0.07